## Calculated conformers (isolated molecules, atoms numbered as in the SMILES, hydrogens last, from a machine-learned potential, ±0.1 kcal/mol)

### C=CCCOC(=O)CC1CC1

conformer,shape,relative energy (kcal/mol)
1,C1-C2-C3-C4 117°; C2-C3-C4-O5 -63°; C3-C4-O5-C6 97°; C4-O5-C6-O7 5°; O5-C6-C8-C9 -173°,0.00
2,C1-C2-C3-C4 -122°; C2-C3-C4-O5 56°; C3-C4-O5-C6 78°; C4-O5-C6-O7 3°; O5-C6-C8-C9 174°,0.04
3,C1-C2-C3-C4 114°; C2-C3-C4-O5 179°; C3-C4-O5-C6 -83°; C4-O5-C6-O7 0°; O5-C6-C8-C9 -164°,0.04
4,C1-C2-C3-C4 -113°; C2-C3-C4-O5 -173°; C3-C4-O5-C6 -83°; C4-O5-C6-O7 -1°; O5-C6-C8-C9 -171°,0.18
5,C1-C2-C3-C4 -112°; C2-C3-C4-O5 -173°; C3-C4-O5-C6 -80°; C4-O5-C6-O7 -1°; O5-C6-C8-C9 170°,0.20

### C=CCCOC(=O)C[C@@H]1CO1

conformer,shape,relative energy (kcal/mol)
1,C1-C2-C3-C4 116°; C2-C3-C4-O5 -62°; C3-C4-O5-C6 97°; C4-O5-C6-O7 6°; O5-C6-C8-C9 173°,0.00
2,C1-C2-C3-C4 115°; C2-C3-C4-O5 180°; C3-C4-O5-C6 -82°; C4-O5-C6-O7 -1°; O5-C6-C8-C9 -180°,0.29
3,C1-C2-C3-C4 -120°; C2-C3-C4-O5 -64°; C3-C4-O5-C6 180°; C4-O5-C6-O7 0°; O5-C6-C8-C9 -180°,0.42
4,C1-C2-C3-C4 117°; C2-C3-C4-O5 178°; C3-C4-O5-C6 -179°; C4-O5-C6-O7 1°; O5-C6-C8-C9 -179°,0.51
5,C1-C2-C3-C4 121°; C2-C3-C4-O5 61°; C3-C4-O5-C6 84°; C4-O5-C6-O7 1°; O5-C6-C8-C9 -178°,0.57

### C=CCCOC(=O)CCC

conformer,shape,relative energy (kcal/mol)
1,C1-C2-C3-C4 117°; C2-C3-C4-O5 -64°; C3-C4-O5-C6 98°; C4-O5-C6-O7 3°; O5-C6-C8-C9 160°,0.00
2,C1-C2-C3-C4 -119°; C2-C3-C4-O5 56°; C3-C4-O5-C6 77°; C4-O5-C6-O7 2°; O5-C6-C8-C9 157°,0.19
3,C1-C2-C3-C4 115°; C2-C3-C4-O5 173°; C3-C4-O5-C6 83°; C4-O5-C6-O7 0°; O5-C6-C8-C9 164°,0.40
4,C1-C2-C3-C4 -115°; C2-C3-C4-O5 -173°; C3-C4-O5-C6 -81°; C4-O5-C6-O7 -2°; O5-C6-C8-C9 164°,0.42
5,C1-C2-C3-C4 120°; C2-C3-C4-O5 64°; C3-C4-O5-C6 180°; C4-O5-C6-O7 1°; O5-C6-C8-C9 -164°,0.45